**Computed bond lengths and angles (isolated molecules, atoms numbered as in the SMILES, hydrogens last)**

C=C[C@@H](F)OC/C=C\C(F)F:

| bond | length (Å) |
| --- | --- |
| C1=C2 | 1.329 |
| C2-C3 | 1.486 |
| C3-F4 | 1.397 |
| C3-O5 | 1.378 |
| O5-C6 | 1.431 |
| C6-C7 | 1.498 |
| C7=C8 | 1.334 |
| C8-C9 | 1.489 |
| C9-F10 | 1.362 |
| C9-F11 | 1.362 |

| angle | value (degrees) |
| --- | --- |
| C1-C2-C3 | 121.9 |
| C2-C3-F4 | 109.4 |
| C2-C3-O5 | 108.8 |
| F4-C3-O5 | 108.6 |
| C3-O5-C6 | 113.7 |
| O5-C6-C7 | 111.3 |
| C6-C7-C8 | 126.5 |
| C7-C8-C9 | 125.5 |
| C8-C9-F10 | 109.8 |
| C8-C9-F11 | 108.8 |
| F10-C9-F11 | 106.6 |

C=C[C@@H](F)OC/C=C\C(N)=O:

| bond | length (Å) |
| --- | --- |
| C1=C2 | 1.329 |
| C2-C3 | 1.488 |
| C3-F4 | 1.394 |
| C3-O5 | 1.373 |
| O5-C6 | 1.429 |
| C6-C7 | 1.493 |
| C7=C8 | 1.336 |
| C8-C9 | 1.480 |
| C9-N10 | 1.361 |
| C9=O11 | 1.220 |

| angle | value (degrees) |
| --- | --- |
| C1-C2-C3 | 122.3 |
| C2-C3-F4 | 108.9 |
| C2-C3-O5 | 109.1 |
| F4-C3-O5 | 109.1 |
| C3-O5-C6 | 113.1 |
| O5-C6-C7 | 106.4 |
| C6-C7-C8 | 126.6 |
| C7-C8-C9 | 122.4 |
| C8-C9-N10 | 114.9 |
| C8-C9-O11 | 123.0 |
| N10-C9-O11 | 122.1 |

C=C[C@@H](F)OC/C=C/CC:

| bond | length (Å) |
| --- | --- |
| C1=C2 | 1.329 |
| C2-C3 | 1.487 |
| C3-F4 | 1.398 |
| C3-O5 | 1.374 |
| O5-C6 | 1.436 |
| C6-C7 | 1.494 |
| C7=C8 | 1.334 |
| C8-C9 | 1.498 |
| C9-C10 | 1.520 |

| angle | value (degrees) |
| --- | --- |
| C1-C2-C3 | 122.2 |
| C2-C3-F4 | 108.9 |
| C2-C3-O5 | 108.9 |
| F4-C3-O5 | 108.9 |
| C3-O5-C6 | 113.7 |
| O5-C6-C7 | 111.9 |
| C6-C7-C8 | 122.9 |
| C7-C8-C9 | 126.2 |
| C8-C9-C10 | 115.2 |

C=C[C@@H](F)OC/C=C\CC:

| bond | length (Å) |
| --- | --- |
| C1=C2 | 1.329 |
| C2-C3 | 1.487 |
| C3-F4 | 1.401 |
| C3-O5 | 1.373 |
| O5-C6 | 1.438 |
| C6-C7 | 1.496 |
| C7=C8 | 1.337 |
| C8-C9 | 1.498 |
| C9-C10 | 1.528 |

| angle | value (degrees) |
| --- | --- |
| C1-C2-C3 | 122.1 |
| C2-C3-F4 | 108.9 |
| C2-C3-O5 | 109.1 |
| F4-C3-O5 | 109.0 |
| C3-O5-C6 | 113.8 |
| O5-C6-C7 | 112.0 |
| C6-C7-C8 | 125.8 |
| C7-C8-C9 | 127.7 |
| C8-C9-C10 | 111.2 |